Computed geometry of CC[C@@H](CN)CCO, C6H15NO (gas phase, Å, at the energy minimum)

Rotational constants (GHz): 3.098, 1.216, 0.949

23
CC[C@@H](CN)CCO
H -1.5259 0.2919 -1.8884
H -0.7686 0.8127 0.5086
C -2.6215 -0.8558 -0.4532
H -0.8861 -1.3162 -1.6514
H 2.3381 2.3599 -0.8604
C -0.2603 0.1084 -0.1642
C -1.3130 -0.4577 -1.1240
H 1.3417 0.1891 -1.6035
H -3.0728 0.0025 0.0458
H -0.4671 -1.7577 0.8922
H 0.2638 1.5757 -1.6199
H 1.2690 2.3551 0.5378
H 0.2130 -0.0666 2.4965
H -2.4822 -1.6375 0.2923
O 2.7866 0.9447 0.4935
H 1.0976 -1.5292 0.1207
C 0.3158 -1.0226 0.6895
H 1.2770 -1.2918 2.4828
N 0.9191 -0.5221 1.9323
C 0.7953 0.8843 -0.9589
H -3.3364 -1.2283 -1.1853
C 1.8040 1.7080 -0.1695
H 2.3130 0.4531 1.1867